Acidities (calculated, isolated molecules, 298.15 K, ±2 kJ/mol):

NCc1cccc(CCBr)c1

ion formed: atom; deprotonation enthalpy (kJ/mol)
[NH-]Cc1cccc(CCBr)c1: N; 1620

NCc1cccc(CCC(F)(F)F)c1

[NH-]Cc1cccc(CCC(F)(F)F)c1: N; 1619

NCc1cccc(CCC(N)=O)c1

[NH-]C(=O)CCc1cccc(CN)c1: N; 1482
NCc1cccc(C[CH-]C(N)=O)c1: C; 1538
[NH-]Cc1cccc(CCC(N)=O)c1: N; 1570

NCc1cccc(CCC2CC2)c1

[NH-]Cc1cccc(CCC2CC2)c1: N; 1631

NCc1cccc(CCCl)c1

[NH-]Cc1cccc(CCCl)c1: N; 1620

NCc1cccc(CC[N+](=O)[O-])c1

NCc1cccc(C[CH-][N+](=O)[O-])c1: C; 1464
[NH-]Cc1cccc(CC[N+](=O)[O-])c1: N; 1612

Nc1cccc(CCBr)c1

[NH-]c1cccc(CCBr)c1: N; 1512

Nc1cccc(CCC(F)(F)F)c1

[NH-]c1cccc(CCC(F)(F)F)c1: N; 1512